Acidities, calculated (isolated molecules, 298.15 K, ±0.6 kcal/mol):

**CS(=O)(=O)C1COC([N+](=O)[O-])C1**

| ion formed | atom | deprotonation enthalpy (kcal/mol) |
| --- | --- | --- |
| CS(=O)(=O)C1CO[C-]([N+](=O)[O-])C1 | C | 347.9 |
| CS(=O)(=O)[C-]1COC([N+](=O)[O-])C1 | C | 350.4 |
| [CH2-]S(=O)(=O)C1COC([N+](=O)[O-])C1 | C | 353.5 |

**NC(=O)C=NC(=O)Cc1ccc(F)cc1**

| ion formed | atom | deprotonation enthalpy (kcal/mol) |
| --- | --- | --- |
| NC(=O)C=NC(=O)[CH-]c1ccc(F)cc1 | C | 333.5 |
| [NH-]C(=O)C=NC(=O)Cc1ccc(F)cc1 | N | 341.3 |

**CC(C)C(Oc1ncncn1)n1ccnc1CO**

| ion formed | atom | deprotonation enthalpy (kcal/mol) |
| --- | --- | --- |
| CC(C)C(Oc1ncncn1)n1ccnc1C[O-] | O | 358.7 |

**O=C(O)CC(O)S**

| ion formed | atom | deprotonation enthalpy (kcal/mol) |
| --- | --- | --- |
| O=C([O-])CC(O)S | O | 328.9 |
| O=C(O)CC(O)[S-] | S | 331.8 |
| O=C(O)[CH-]C(O)S | C | 351.2 |

**CC(=O)NC(CCO)C(=O)NCS(C)(=O)=O**

| ion formed | atom | deprotonation enthalpy (kcal/mol) |
| --- | --- | --- |
| CC(=O)NC(CCO)C(=O)[N-]CS(C)(=O)=O | N | 335.6 |
| CC(=O)[N-]C(CCO)C(=O)NCS(C)(=O)=O | N | 337.4 |
| CC(=O)N[C-](CCO)C(=O)NCS(C)(=O)=O | C | 349.1 |
| [CH2-]S(=O)(=O)CNC(=O)C(CCO)NC(C)=O | C | 349.6 |
| CC(=O)NC(CCO)C(=O)N[CH-]S(C)(=O)=O | C | 352.3 |
| [CH2-]C(=O)NC(CCO)C(=O)NCS(C)(=O)=O | C | 353.1 |